Conformers (computed, isolated molecules, atoms numbered as in the SMILES, hydrogens last, from a machine-learned potential, ±0.4 kJ/mol)

C#C[C@H]1CC[C@H](/C=N/O)C1

conformer: shape | ΔE (kJ/mol)
- 1: C5-C6-C7-N8 124°; C7-N8-O9-H19 -180° | 0.00
- 2: C5-C6-C7-N8 -112°; C7-N8-O9-H19 179° | 0.72
- 3: C5-C6-C7-N8 -2°; C7-N8-O9-H19 -179° | 0.73
- 4: C5-C6-C7-N8 -117°; C7-N8-O9-H19 180° | 1.90
- 5: C5-C6-C7-N8 -117°; C7-N8-O9-H19 179° | 2.22

C#C[C@H]1CC[C@@H](/C=N/O)C1

- 1: C5-C6-C7-N8 -121°; C7-N8-O9-H19 180° | 0.00
- 2: C5-C6-C7-N8 -119°; C7-N8-O9-H19 -180° | 0.42
- 3: C5-C6-C7-N8 112°; C7-N8-O9-H19 -179° | 4.25
- 4: C5-C6-C7-N8 -9°; C7-N8-O9-H19 -178° | 5.66

C#C[C@H]1CC[C@@H](/C=N\O)C1

- 1: C5-C6-C7-N8 -96°; C7-N8-O9-H19 -179° | 0.00
- 2: C5-C6-C7-N8 -143°; C7-N8-O9-H19 179° | 1.05

C#C[C@H]1CC[C@H](C[C@H]2CC[C@H](Cc3nnns3)SCOC2)CCS1

- 1: C5-C6-C7-C8 64°; C6-C7-C8-C9 54°; C10-C11-C12-C13 -69°; C11-C12-C13-N14 82° | 0.00
- 2: C5-C6-C7-C8 -180°; C6-C7-C8-C9 175°; C10-C11-C12-C13 60°; C11-C12-C13-N14 53° | 2.07
- 3: C5-C6-C7-C8 53°; C6-C7-C8-C9 58°; C10-C11-C12-C13 -71°; C11-C12-C13-N14 -109° | 2.40
- 4: C5-C6-C7-C8 176°; C6-C7-C8-C9 173°; C10-C11-C12-C13 170°; C11-C12-C13-N14 -62° | 6.21
- 5: C5-C6-C7-C8 64°; C6-C7-C8-C9 54°; C10-C11-C12-C13 170°; C11-C12-C13-N14 -62° | 7.43

C#C[C@H]1CC[C@H](C[C@H]2CC[C@@H](Cc3nnns3)SCOC2)CCS1

- 1: C5-C6-C7-C8 179°; C6-C7-C8-C9 179°; C10-C11-C12-C13 -59°; C11-C12-C13-N14 -59° | 0.00
- 2: C5-C6-C7-C8 97°; C6-C7-C8-C9 -180°; C10-C11-C12-C13 -58°; C11-C12-C13-N14 -58° | 5.35
- 3: C5-C6-C7-C8 69°; C6-C7-C8-C9 -77°; C10-C11-C12-C13 -168°; C11-C12-C13-N14 53° | 10.57
- 4: C5-C6-C7-C8 57°; C6-C7-C8-C9 62°; C10-C11-C12-C13 -170°; C11-C12-C13-N14 62° | 11.23
- 5: C5-C6-C7-C8 61°; C6-C7-C8-C9 131°; C10-C11-C12-C13 -173°; C11-C12-C13-N14 48° | 11.37

C#C[C@H]1CC[C@H](C[C@@H]2CC[C@H](Cc3nnns3)SCOC2)CCS1

- 1: C5-C6-C7-C8 179°; C6-C7-C8-C9 -60°; C10-C11-C12-C13 166°; C11-C12-C13-N14 -125° | 0.00
- 2: C5-C6-C7-C8 62°; C6-C7-C8-C9 179°; C10-C11-C12-C13 166°; C11-C12-C13-N14 -121° | 2.57
- 3: C5-C6-C7-C8 178°; C6-C7-C8-C9 -64°; C10-C11-C12-C13 170°; C11-C12-C13-N14 -70° | 3.09
- 4: C5-C6-C7-C8 55°; C6-C7-C8-C9 -174°; C10-C11-C12-C13 169°; C11-C12-C13-N14 -67° | 5.58
- 5: C5-C6-C7-C8 173°; C6-C7-C8-C9 -56°; C10-C11-C12-C13 171°; C11-C12-C13-N14 -57° | 5.69